## Heats of reaction, computed (isolated molecules, 298.15 K, ±0.02 to 0.05 eV)

reaction: type; reaction enthalpy (eV); ΔG (eV)
C=CCNC(=O)C(N)C(C)C + methane, C ⇌ C=CCNC(=O)C(N)CC + ethane, CC: exchange of groups with methane; 0.171; 0.122
C=CCNC(=O)C(N)C(C)C + 1,3-butadiene, C=CC=C ⇌ CC(C)C(N)C(=O)NCC1CC=CCC1: Diels-Alder reaction with 1,3-butadiene; -1.750; -1.068
C=CCNC(=O)C(N)C(C)C + hydrogen chloride, Cl ⇌ CC(Cl)CNC(=O)C(N)C(C)C: addition of hydrogen chloride to the C=C bond; -0.847; -0.371
C=CCNC(=O)C(N)C(C)C + hydrogen bromide, Br ⇌ CC(C)C(N)C(=O)NCCCBr: addition of hydrogen bromide to the C=C bond; -0.819; -0.310
C=CCNC(=O)C(N)C(C)C + chlorine, ClCl ⇌ C=CCNC(=O)C(N)C(C)(C)Cl + hydrogen chloride, Cl: chlorination of a saturated carbon; -1.440; -1.384
C=CCNC(=O)C(N)C(C)C + hydrogen bromide, Br ⇌ CC(Br)CNC(=O)C(N)C(C)C: addition of hydrogen bromide to the C=C bond; -0.906; -0.415
C=CCNC(=O)C(N)C(C)C + water, O ⇌ CC(O)CNC(=O)C(N)C(C)C: addition of water to the C=C bond; -0.704; -0.173
C=CCNC(=O)C(N)C(C)C + hydrogen, [H][H] ⇌ CCCNC(=O)C(N)C(C)C: hydrogenation of the C=C bond; -1.363; -0.975
CC(C)c1cnc(C(F)(F)F)nc1 + chlorine, ClCl ⇌ CC(C)(Cl)c1cnc(C(F)(F)F)nc1 + hydrogen chloride, Cl: chlorination of a saturated carbon; -1.291; -1.237
CC(C)c1cnc(C(F)(F)F)nc1 + chlorine, ClCl ⇌ CC(CCl)c1cnc(C(F)(F)F)nc1 + hydrogen chloride, Cl: chlorination of a saturated carbon; -1.200; -1.165
CC(C)c1cnc(C(F)(F)F)nc1 + nitric acid, O[N+](=O)[O-] ⇌ CC(C)c1cnc(C(F)(F)F)nc1[N+](=O)[O-] + water, O: nitration of the aromatic ring with nitric acid; -1.038; -0.977
CC(C)c1cnc(C(F)(F)F)nc1 + methane, C ⇌ propane, CCC + Cc1cnc(C(F)(F)F)nc1: exchange of groups with methane; 0.166; 0.058
CC(C)c1cnc(C(F)(F)F)nc1 + chlorine, ClCl ⇌ CC(C)c1cnc(C(F)(F)F)nc1Cl + hydrogen chloride, Cl: chlorination of the aromatic ring; -1.308; -1.266
CC(C)c1cnc(C(F)(F)F)nc1 + methane, C ⇌ ethane, CC + CCc1cnc(C(F)(F)F)nc1: exchange of groups with methane; 0.165; 0.110
CS(=O)(=O)CNC(=O)C(N)Cc1ccccc1 + nitric acid, O[N+](=O)[O-] ⇌ CS(=O)(=O)CNC(=O)C(N)Cc1cccc([N+](=O)[O-])c1 + water, O: nitration of the aromatic ring with nitric acid; -1.188; -1.127
CS(=O)(=O)CNC(=O)C(N)Cc1ccccc1 + chlorine, ClCl ⇌ CS(=O)(=O)CNC(=O)C(N)C(Cl)c1ccccc1 + hydrogen chloride, Cl: chlorination of a saturated carbon; -1.086; -1.061
CS(=O)(=O)CNC(=O)C(N)Cc1ccccc1 + methane, C ⇌ CC(=O)NCS(C)(=O)=O + NCCc1ccccc1: exchange of groups with methane; 0.386; 0.180
CS(=O)(=O)CNC(=O)C(N)Cc1ccccc1 + chlorine, ClCl ⇌ CS(=O)(=O)CNC(=O)C(N)Cc1ccccc1Cl + hydrogen chloride, Cl: chlorination of the aromatic ring; -1.237; -1.212
CS(=O)(=O)CNC(=O)C(N)Cc1ccccc1 + chlorine, ClCl ⇌ CS(=O)(=O)C(Cl)NC(=O)C(N)Cc1ccccc1 + hydrogen chloride, Cl: chlorination of a saturated carbon; -0.963; -0.930
CS(=O)(=O)CNC(=O)C(N)Cc1ccccc1 + water, O ⇌ CS(=O)(=O)CN + NC(Cc1ccccc1)C(=O)O: hydrolysis of the C(=O)-N bond; 0.381; 0.273
CS(=O)(=O)CNC(=O)C(N)Cc1ccccc1 + methane, C ⇌ CC(N)C(=O)NCS(C)(=O)=O + toluene, Cc1ccccc1: exchange of groups with methane; 0.210; 0.029
CS(=O)(=O)CNC(=O)C(N)Cc1ccccc1 + chlorine, ClCl ⇌ CS(=O)(=O)CNC(=O)C(N)Cc1cccc(Cl)c1 + hydrogen chloride, Cl: chlorination of the aromatic ring; -1.232; -1.215
C=Cc1cccc(CCC(C)C)c1 + bromine, BrBr ⇌ CC(C)CCc1cccc(C(Br)CBr)c1: addition of bromine to the C=C bond; -1.166; -0.641
C=Cc1cccc(CCC(C)C)c1 + chlorine, ClCl ⇌ C=Cc1cc(CCC(C)C)ccc1Cl + hydrogen chloride, Cl: chlorination of the aromatic ring; -1.254; -1.215
C=Cc1cccc(CCC(C)C)c1 + 1,3-butadiene, C=CC=C ⇌ CC(C)CCc1cccc(C2CC=CCC2)c1: Diels-Alder reaction with 1,3-butadiene; -1.623; -0.967
C=Cc1cccc(CCC(C)C)c1 + nitric acid, O[N+](=O)[O-] ⇌ C=Cc1cc(CCC(C)C)ccc1[N+](=O)[O-] + water, O: nitration of the aromatic ring with nitric acid; -1.178; -1.106
C=Cc1cccc(CCC(C)C)c1 + water, O ⇌ CC(C)CCc1cccc(CCO)c1: addition of water to the C=C bond; -0.325; 0.171
C=Cc1cccc(CCC(C)C)c1 + methane, C ⇌ C=Cc1cccc(CCC)c1 + propane, CCC: exchange of groups with methane; 0.190; 0.094
C=Cc1cccc(CCC(C)C)c1 + chlorine, ClCl ⇌ C=Cc1cccc(CCC(C)CCl)c1 + hydrogen chloride, Cl: chlorination of a saturated carbon; -1.256; -1.223
C=Cc1cccc(CCC(C)C)c1 + hydrogen chloride, Cl ⇌ CC(C)CCc1cccc(C(C)Cl)c1: addition of hydrogen chloride to the C=C bond; -0.626; -0.145
c1ccc(CCOc2cccc(C3CC3)c2)cc1 + methane, C ⇌ ethylbenzene, CCc1ccccc1 + COc1cccc(C2CC2)c1: exchange of groups with methane; 0.260; 0.128
c1ccc(CCOc2cccc(C3CC3)c2)cc1 + chlorine, ClCl ⇌ Clc1ccc(OCCc2ccccc2)cc1C1CC1 + hydrogen chloride, Cl: chlorination of the aromatic ring; -1.247; -1.225
c1ccc(CCOc2cccc(C3CC3)c2)cc1 + nitric acid, O[N+](=O)[O-] ⇌ O=[N+]([O-])c1cc(OCCc2ccccc2)cc(C2CC2)c1 + water, O: nitration of the aromatic ring with nitric acid; -1.372; -1.302
c1ccc(CCOc2cccc(C3CC3)c2)cc1 + hydrogen, [H][H] ⇌ CC(C)c1cccc(OCCc2ccccc2)c1: opening of the three-membered ring with hydrogen; -1.583; -1.244
c1ccc(CCOc2cccc(C3CC3)c2)cc1 + chlorine, ClCl ⇌ ClC1(c2cccc(OCCc3ccccc3)c2)CC1 + hydrogen chloride, Cl: chlorination of a saturated carbon; -1.233; -1.201
c1ccc(CCOc2cccc(C3CC3)c2)cc1 + chlorine, ClCl ⇌ ClC1CC1c1cccc(OCCc2ccccc2)c1 + hydrogen chloride, Cl: chlorination of a saturated carbon; -1.201; -1.175
c1ccc(CCOc2cccc(C3CC3)c2)cc1 + chlorine, ClCl ⇌ Clc1ccc(CCOc2cccc(C3CC3)c2)cc1 + hydrogen chloride, Cl: chlorination of the aromatic ring; -1.273; -1.238
c1ccc(CCOc2cccc(C3CC3)c2)cc1 + nitric acid, O[N+](=O)[O-] ⇌ O=[N+]([O-])c1c(OCCc2ccccc2)cccc1C1CC1 + water, O: nitration of the aromatic ring with nitric acid; -1.117; -1.046
Sc1cccc(NCBr)c1 + chlorine, ClCl ⇌ Sc1cccc(NC(Cl)Br)c1 + hydrogen chloride, Cl: chlorination of a saturated carbon; -1.074; -1.042
Sc1cccc(NCBr)c1 + nitric acid, O[N+](=O)[O-] ⇌ O=[N+]([O-])c1ccc(S)cc1NCBr + water, O: nitration of the aromatic ring with nitric acid; -1.358; -1.266
Sc1cccc(NCBr)c1 + chlorine, ClCl ⇌ Sc1ccc(Cl)c(NCBr)c1 + hydrogen chloride, Cl: chlorination of the aromatic ring; -1.291; -1.263
Sc1cccc(NCBr)c1 + hydrogen chloride, Cl ⇌ Sc1cccc(NCCl)c1 + hydrogen bromide, Br: exchange of bromine for chlorine; 0.115; 0.108
Sc1cccc(NCBr)c1 + chlorine, ClCl ⇌ Sc1cccc(NCBr)c1Cl + hydrogen chloride, Cl: chlorination of the aromatic ring; -1.281; -1.245
Sc1cccc(NCBr)c1 + nitric acid, O[N+](=O)[O-] ⇌ O=[N+]([O-])c1cc(S)cc(NCBr)c1 + water, O: nitration of the aromatic ring with nitric acid; -1.284; -1.210
Sc1cccc(NCBr)c1 + ammonia, N ⇌ NCNc1cccc(S)c1 + hydrogen bromide, Br: exchange of bromine for amino; 0.219; 0.239
CSC(=O)CBr + hydrogen chloride, Cl ⇌ CSC(=O)CCl + hydrogen bromide, Br: exchange of bromine for chlorine; 0.128; 0.124
CSC(=O)CBr + chlorine, ClCl ⇌ O=C(CBr)SCCl + hydrogen chloride, Cl: chlorination of a saturated carbon; -1.060; -1.022
CSC(=O)CBr + hydrogen peroxide, OO ⇌ CS(=O)C(=O)CBr + water, O: oxidation of the sulfur atom with hydrogen peroxide; -1.760; -1.691
CSC(=O)CBr + methane, C ⇌ bromoethane, CCBr + CSC=O: exchange of groups with methane; 0.212; 0.135
CSC(=O)CBr + ammonia, N ⇌ CSC(=O)CN + hydrogen bromide, Br: exchange of bromine for amino; 0.040; 0.051
CSC(=O)CBr + chlorine, ClCl ⇌ CSC(=O)C(Cl)Br + hydrogen chloride, Cl: chlorination of a saturated carbon; -1.044; -1.004
CSC(=O)CBr + methane, C ⇌ bromomethane, CBr + CSC(C)=O: exchange of groups with methane; -0.032; -0.108
C#CCC(CN)Cc1ccc(C)cc1 + methane, C ⇌ C#CCC(C)CN + Cc1ccc(C)cc1: exchange of groups with methane; 0.166; 0.042
C#CCC(CN)Cc1ccc(C)cc1 + hydrogen, [H][H] ⇌ C=CCC(CN)Cc1ccc(C)cc1: hydrogenation of the C#C bond to C=C; -1.680; -1.302
C#CCC(CN)Cc1ccc(C)cc1 + chlorine, ClCl ⇌ C#CCC(CN)Cc1ccc(C)cc1Cl + hydrogen chloride, Cl: chlorination of the aromatic ring; -1.333; -1.295
C#CCC(CN)Cc1ccc(C)cc1 + chlorine, ClCl ⇌ C#CCC(CN)Cc1ccc(C)c(Cl)c1 + hydrogen chloride, Cl: chlorination of the aromatic ring; -1.294; -1.238
C#CCC(CN)Cc1ccc(C)cc1 + chlorine, ClCl ⇌ C#CCC(Cl)(CN)Cc1ccc(C)cc1 + hydrogen chloride, Cl: chlorination of a saturated carbon; -1.435; -1.370
C#CCC(CN)Cc1ccc(C)cc1 + chlorine, ClCl ⇌ C#CCC(CN)C(Cl)c1ccc(C)cc1 + hydrogen chloride, Cl: chlorination of a saturated carbon; -1.270; -1.226
C#CCC(CN)Cc1ccc(C)cc1 + nitric acid, O[N+](=O)[O-] ⇌ C#CCC(CN)Cc1ccc(C)c([N+](=O)[O-])c1 + water, O: nitration of the aromatic ring with nitric acid; -1.281; -1.159
C#CCC(CN)Cc1ccc(C)cc1 + methane, C ⇌ acetylene, C#C + CCC(CN)Cc1ccc(C)cc1: exchange of groups with methane; 0.402; 0.391
CC(=O)NCSCc1ccco1 + hydrogen peroxide, OO ⇌ CC(=O)NCS(=O)Cc1ccco1 + water, O: oxidation of the sulfur atom with hydrogen peroxide; -2.302; -2.231
CC(=O)NCSCc1ccco1 + chlorine, ClCl ⇌ CC(=O)NC(Cl)SCc1ccco1 + hydrogen chloride, Cl: chlorination of a saturated carbon; -1.184; -1.166
CC(=O)NCSCc1ccco1 + nitric acid, O[N+](=O)[O-] ⇌ CC(=O)NCSCc1ccc([N+](=O)[O-])o1 + water, O: nitration of the aromatic ring with nitric acid; -1.149; -1.077
CC(=O)NCSCc1ccco1 + water, O ⇌ acetic acid, CC(=O)O + NCSCc1ccco1: hydrolysis of the C(=O)-N bond; 0.256; 0.188
CC(=O)NCSCc1ccco1 + methane, C ⇌ CSCNC(C)=O + 2-methylfuran, Cc1ccco1: exchange of groups with methane; 0.166; 0.025
CC(=O)NCSCc1ccco1 + chlorine, ClCl ⇌ CC(=O)NCSCc1cc(Cl)co1 + hydrogen chloride, Cl: chlorination of the aromatic ring; -1.142; -1.115
CC(=O)NCSCc1ccco1 + chlorine, ClCl ⇌ CC(=O)NCSC(Cl)c1ccco1 + hydrogen chloride, Cl: chlorination of a saturated carbon; -1.073; -1.052
CC(=O)NCSCc1ccco1 + nitric acid, O[N+](=O)[O-] ⇌ CC(=O)NCSCc1occc1[N+](=O)[O-] + water, O: nitration of the aromatic ring with nitric acid; -1.234; -1.123
Oc1nccc(C2CC2)n1 + hydrogen, [H][H] ⇌ CC(C)c1ccnc(O)n1: opening of the three-membered ring with hydrogen; -1.519; -1.181
Oc1nccc(C2CC2)n1 + chlorine, ClCl ⇌ Oc1ncc(Cl)c(C2CC2)n1 + hydrogen chloride, Cl: chlorination of the aromatic ring; -1.162; -1.143
Oc1nccc(C2CC2)n1 + nitric acid, O[N+](=O)[O-] ⇌ O=[N+]([O-])c1cnc(O)nc1C1CC1 + water, O: nitration of the aromatic ring with nitric acid; -1.067; -1.005
Oc1nccc(C2CC2)n1 + hydrogen, [H][H] ⇌ CCCc1ccnc(O)n1: opening of the three-membered ring with hydrogen; -1.458; -1.126
Oc1nccc(C2CC2)n1 + nitric acid, O[N+](=O)[O-] ⇌ O=[N+]([O-])c1cc(C2CC2)nc(O)n1 + water, O: nitration of the aromatic ring with nitric acid; -1.099; -1.042
Oc1nccc(C2CC2)n1 + chlorine, ClCl ⇌ Oc1nccc(C2CC2Cl)n1 + hydrogen chloride, Cl: chlorination of a saturated carbon; -1.208; -1.188
Oc1nccc(C2CC2)n1 + chlorine, ClCl ⇌ Oc1nccc(C2(Cl)CC2)n1 + hydrogen chloride, Cl: chlorination of a saturated carbon; -1.199; -1.159
Oc1nccc(C2CC2)n1 + chlorine, ClCl ⇌ Oc1nc(Cl)cc(C2CC2)n1 + hydrogen chloride, Cl: chlorination of the aromatic ring; -1.250; -1.229
CS(=O)(=O)CCCC[N+](=O)[O-] + methane, C ⇌ CCC[N+](=O)[O-] + CCS(C)(=O)=O: exchange of groups with methane; 0.157; 0.015
CS(=O)(=O)CCCC[N+](=O)[O-] + chlorine, ClCl ⇌ CS(=O)(=O)CCC(Cl)C[N+](=O)[O-] + hydrogen chloride, Cl: chlorination of a saturated carbon; -1.190; -1.153
CS(=O)(=O)CCCC[N+](=O)[O-] + 3 hydrogen, [H][H] ⇌ CS(=O)(=O)CCCCN + 2 water, O: reduction of the nitro group with hydrogen; -4.395; -4.231
CS(=O)(=O)CCCC[N+](=O)[O-] + chlorine, ClCl ⇌ CS(=O)(=O)C(Cl)CCC[N+](=O)[O-] + hydrogen chloride, Cl: chlorination of a saturated carbon; -1.053; -1.042
CS(=O)(=O)CCCC[N+](=O)[O-] + methane, C ⇌ CCCC[N+](=O)[O-] + dimethyl sulfone, CS(C)(=O)=O: exchange of groups with methane; 0.187; 0.066
CC(C)(C)CC=CCCN + hydrogen chloride, Cl ⇌ CC(C)(C)CC(Cl)CCCN: addition of hydrogen chloride to the C=C bond; -0.525; -0.040
CC(C)(C)CC=CCCN + hydrogen bromide, Br ⇌ CC(C)(C)CCC(Br)CCN: addition of hydrogen bromide to the C=C bond; -0.730; -0.248
CC(C)(C)CC=CCCN + water, O ⇌ CC(C)(C)CCC(O)CCN: addition of water to the C=C bond; -0.510; 0.012
CC(C)(C)CC=CCCN + hydrogen, [H][H] ⇌ CC(C)(C)CCCCCN: hydrogenation of the C=C bond; -1.124; -0.759
CC(C)(C)CC=CCCN + hydrogen chloride, Cl ⇌ CC(C)(C)CCC(Cl)CCN: addition of hydrogen chloride to the C=C bond; -0.646; -0.168
CC(C)(C)CC=CCCN + hydrogen bromide, Br ⇌ CC(C)(C)CC(Br)CCCN: addition of hydrogen bromide to the C=C bond; -0.599; -0.106
CC(C)(C)CC=CCCN + chlorine, ClCl ⇌ CC(C)(C)CC=CCC(N)Cl + hydrogen chloride, Cl: chlorination of a saturated carbon; -1.582; -1.546
CC(C)(C)CC=CCCN + methane, C ⇌ neopentane, CC(C)(C)C + CC=CCCN: exchange of groups with methane; 0.099; 0.057